Isomers, calculated (isolated molecules, 298.15 K, ±0.01 eV)

C3H5NS:

isomer: relative enthalpy (eV)
[C-]#[N+]CSC: 1.088
CCN=C=S: 0.000

C9H14O2S:

CS[C@@H]1C=CCC[C@@H]1CC(=O)O: 0.058
CS[C@@H]1C=CCC[C@H]1CC(=O)O: 0.000

C8H15N:

C=CC/C=N/CC(C)C: 0.000
C=CC/C=N\CC(C)C: 0.140

C3H5ClO3:

ClC[C@@H]1OCOO1: 3.826
O=C(O)COCCl: 0.679
O=C(CO)OCCl: 0.768
CC(=O)OOCCl: 3.123
O=C[C@@H](O)[C@H](O)Cl: 1.110
O=C(O)C[C@@H](O)Cl: 0.000
O=C(O)OCCCl: 0.116
ClC[C@@H]1COOO1: 5.910

C9H9ClN2O3:

O=[N+]([O-])c1ccc(/C(CCCl)=N/O)cc1: 0.000
O=[N+]([O-])c1ccc(/C(CCCl)=N\O)cc1: 0.075

C5H11O4P:

CC(C)/C=C/OP(=O)(O)O: 0.012
CC(C)/C=C\OP(=O)(O)O: 0.000